Computed enthalpies of homolysis of CC(C)(C)C1NC1CN (isolated molecules, 298.15 K, machine-learned potential, ±2 kJ/mol)

{"bond": "C-H", "radicals_formed": "CC(C)(C)[C]1NC1CN + hydrogen atom ([H])", "enthalpy_of_homolysis_kj_per_mol": 431.7}
{"bond": "C-H", "radicals_formed": "CC(C)(C)C1N[C]1CN + hydrogen atom ([H])", "enthalpy_of_homolysis_kj_per_mol": 431.1}
{"bond": "C-H", "radicals_formed": "[CH2]C(C)(C)C1NC1CN + hydrogen atom ([H])", "enthalpy_of_homolysis_kj_per_mol": 430.5}
{"bond": "N-H", "radicals_formed": "CC(C)(C)C1NC1C[NH] + hydrogen atom ([H])", "enthalpy_of_homolysis_kj_per_mol": 415.0}
{"bond": "N-H", "radicals_formed": "CC(C)(C)C1[N]C1CN + hydrogen atom ([H])", "enthalpy_of_homolysis_kj_per_mol": 396.8}
{"bond": "C-C", "radicals_formed": "tert-butyl radical (C[C](C)C) + NCC1[CH]N1", "enthalpy_of_homolysis_kj_per_mol": 390.4}
{"bond": "C-H", "radicals_formed": "CC(C)(C)C1NC1[CH]N + hydrogen atom ([H])", "enthalpy_of_homolysis_kj_per_mol": 377.2}
{"bond": "C-C", "radicals_formed": "CC(C)(C)C1[CH]N1 + [CH2]N", "enthalpy_of_homolysis_kj_per_mol": 372.2}
{"bond": "C-C", "radicals_formed": "methyl radical ([CH3]) + C[C](C)C1NC1CN", "enthalpy_of_homolysis_kj_per_mol": 361.7}
{"bond": "C-N", "radicals_formed": "[CH2]C1NC1C(C)(C)C + amino radical ([NH2])", "enthalpy_of_homolysis_kj_per_mol": 346.4}